# Heats of reaction, computed (gas phase, 298.15 K, ±0.6 kcal/mol)

| reaction | type | heat of reaction (kcal/mol) |
| --- | --- | --- |
| CC=CC(=O)CO + C ⇌ CC=CC=O + CCO | exchange of groups with methane | 9.6 |
| CC=CC(=O)CO + Cl ⇌ CC(Cl)CC(=O)CO | addition of hydrogen chloride to the C=C bond | -13.2 |
| CC=CC(=O)CO + CO ⇌ CC=CC(O)(CO)OC | addition of methanol to the carbonyl group | -7.8 |
| CC=CC(=O)CO + Br ⇌ CC(Br)CC(=O)CO | addition of hydrogen bromide to the C=C bond | -15.1 |
| CC=CC(=O)Cc1ccccc1 + CO ⇌ CC=CC(O)(Cc1ccccc1)OC | addition of methanol to the carbonyl group | -8.2 |
| CC=CC(=O)Cc1ccccc1 + [H][H] ⇌ CCCC(=O)Cc1ccccc1 | hydrogenation of the C=C bond | -27.3 |
| CC=CC(=O)Cc1ccccc1 + ClCl ⇌ CC=CC(=O)Cc1cccc(Cl)c1 + Cl | chlorination of the aromatic ring | -29.6 |
| CC=CC(=O)Cc1ccccc1 + Br ⇌ CC(Br)CC(=O)Cc1ccccc1 | addition of hydrogen bromide to the C=C bond | -16.3 |
| CCC(=O)C=CC1CC1 + O ⇌ CCC(=O)CC(O)C1CC1 | addition of water to the C=C bond | -11.0 |
| CCC(=O)C=CC1CC1 + [H][H] ⇌ CCC(=O)CCC1CC1 | hydrogenation of the C=C bond | -27.0 |
| CCC(=O)C=CC1CC1 + BrBr ⇌ CCC(=O)C(Br)C(Br)C1CC1 | addition of bromine to the C=C bond | -26.3 |
| CCC(=O)C=CC1CC1 + Br ⇌ CCC(=O)CC(Br)C1CC1 | addition of hydrogen bromide to the C=C bond | -16.5 |
| CCC(=O)C=CCC(=O)O + C#N ⇌ CCC(O)(C#N)C=CCC(=O)O | addition of hydrogen cyanide to the carbonyl group | -8.4 |
| CCC(=O)C=CCC(=O)O + [H][H] ⇌ CCC(O)C=CCC(=O)O | hydrogenation of the C=O bond | -12.1 |
| CCC(=O)C=CCC(=O)O + Br ⇌ CCC(=O)CC(Br)CC(=O)O | addition of hydrogen bromide to the C=C bond | -16.1 |
| CCC(=O)C=CCC(=O)O ⇌ CC=CC(=O)CC + O=C=O | loss of carbon dioxide | -8.3 |
| CCC(=O)C=CCc1ccccc1 + O ⇌ CCC(=O)C(O)CCc1ccccc1 | addition of water to the C=C bond | -10.9 |
| CCC(=O)C=CCc1ccccc1 + [H][H] ⇌ CCC(=O)CCCc1ccccc1 | hydrogenation of the C=C bond | -28.0 |
| CCC(=O)C=CCc1ccccc1 + [H][H] ⇌ CCC(O)C=CCc1ccccc1 | hydrogenation of the C=O bond | -11.8 |
| CCC(=O)C=CCc1ccccc1 + Cl ⇌ CCC(=O)C(Cl)CCc1ccccc1 | addition of hydrogen chloride to the C=C bond | -12.2 |
| CCC=CC(=O)CCC#N + Br ⇌ CCC(Br)CC(=O)CCC#N | addition of hydrogen bromide to the C=C bond | -15.8 |
| CCC=CC(=O)CCC#N + ClCl ⇌ CCC=CC(=O)C(Cl)CC#N + Cl | chlorination of a saturated carbon | -25.8 |
| CCC=CC(=O)CCC#N + ClCl ⇌ N#CCCC(=O)C=CCCCl + Cl | chlorination of a saturated carbon | -27.8 |
| CCC=CC(=O)CCC#N + [H][H] ⇌ CCC=CC(O)CCC#N | hydrogenation of the C=O bond | -12.4 |